Distorted molecules: calculated positions (pm) and forces (nN, ±0.014); atoms in the order of the SMILES, hydrogens last

CCC[C@@H](O)CC(=O)N=[N+]=[N-]:

Energy above the relaxed shape: 35 zJ

atom  x (pm)  y (pm)  z (pm)  Fx (nN)  Fy (nN)  Fz (nN)
C1    -276.5  177.5   108.0   -0.462   0.713    0.504
C2    -155.9  129.1   33.1    0.583    -0.919   -1.532
C3    -56.6   56.1    122.1   -1.438   -1.612   1.517
C4    70.8    15.2    55.4    0.547    -2.882   -1.147
O5    156.6   -41.5   153.1   -1.965   0.485    1.409
C6    48.2    -88.9   -59.1   0.514    0.564    1.933
C7    176.3   -127.3  -128.0  0.562    -0.311   1.513
O8    288.2   -100.6  -86.6   -1.465   -0.234   -1.109
N9    151.6   -211.8  -240.2  -0.942   1.517    1.321
N10   257.6   -248.8  -290.9  2.782    -2.291   -2.629
N11   343.8   -294.7  -348.5  -1.183   1.072    1.167
H12   -345.9  232.5   44.5    0.047    -0.132   -0.006
H13   -330.3  98.6    158.2   -0.311   -0.773   -0.155
H14   -245.9  243.1   188.2   0.205    0.648    0.275
H15   -188.5  59.2    -48.1   0.413    1.047    0.750
H16   -104.9  214.5   -13.7   -0.287   -0.333   -0.083
H17   -27.4   117.7   207.9   -0.336   -0.076   -0.120
H18   -108.2  -36.4   163.3   1.066    1.537    -0.478
H19   117.9   100.5   12.9    0.704    1.488    -0.746
H20   238.8   -63.8   112.8   1.348    -0.191   -1.047
H21   4.3     -180.3  -14.5   0.306    0.561    -0.461
H22   -20.8   -49.5   -130.9  -0.685   0.118    -0.877

C=CO[C@@H](C#N)/C=C\c1ccc(OC)cc1:

Energy above the relaxed shape: 339 zJ

atom  x (pm)  y (pm)  z (pm)  Fx (nN)  Fy (nN)  Fz (nN)
C1    -256.3  -275.8  166.7   4.398    1.621    1.745
C2    -315.7  -260.9  54.5    -5.894   -2.411   -6.050
O3    -267.3  -235.8  -73.8   -3.973   -0.308   2.405
C4    -143.3  -188.2  -73.8   5.570    0.005    -5.164
C5    -44.2   -299.0  -59.9   5.363    -5.644   1.456
N6    36.9    -386.6  -42.9   -5.099   5.539    -1.198
C7    -115.9  -120.4  -210.8  -4.101   -4.911   -2.021
C8    -54.8   -8.4    -240.3  2.653    1.306    6.630
C9    23.2    77.4    -135.1  -3.611   -3.569   -4.541
C10   5.5     214.7   -148.2  4.300    -1.979   3.622
C11   82.1    290.4   -56.3   -5.040   2.273    -4.895
C12   153.3   238.4   43.0    4.206    -6.003   3.595
O13   218.0   323.3   125.6   1.024    0.603    2.096
C14   298.0   264.8   232.5   -3.116   0.543    0.356
C15   173.3   95.5    53.8    -2.520   -1.249   -1.377
C16   99.7    10.2    -41.2   2.052    12.339   3.276
H17   -154.5  -245.4  173.1   1.208    -0.204   0.585
H18   -302.6  -304.5  255.1   -1.578   -0.646   1.742
H19   -419.5  -293.4  39.2    0.650    0.613    0.451
H20   -121.1  -120.9  1.9     0.239    2.365    2.575
H21   -168.3  -179.1  -300.0  1.754    1.922    3.316
H22   -60.3   20.9    -337.5  0.250    1.779    -4.056
H23   -49.9   246.6   -232.1  -0.795   1.507    -0.681
H24   71.4    395.8   -63.3   0.370    1.383    0.256
H25   378.1   210.7   190.7   1.405    -1.431   -0.754
H26   339.7   344.2   292.7   -0.277   0.751    -0.268
H27   235.1   201.5   300.5   0.821    0.669    -1.205
H28   232.2   47.6    136.9   -1.070   1.117    -1.894
H29   111.9   -86.4   -36.8   0.809    -7.980   -0.003

C#CCC[C@@H](Oc1ccccc1)C(=O)O:

Energy above the relaxed shape: 961 zJ

atom  x (pm)  y (pm)  z (pm)  Fx (nN)  Fy (nN)  Fz (nN)
C1    -156.4  49.4    330.5   8.662    19.737   -15.418
C2    -114.3  155.6   249.7   -4.529   -15.609  10.123
C3    -37.5   240.2   162.8   -4.196   8.286    0.470
C4    -5.6    205.6   22.2    6.889    -2.968   0.406
C5    103.7   91.2    32.2    2.238    2.455    0.290
O6    118.5   14.3    -77.0   -1.620   -3.539   -6.331
C7    30.0    -83.4   -109.5  -3.849   -6.305   -1.356
C8    -85.2   -129.1  -13.6   13.589   7.817    -7.232
C9    -157.6  -223.3  -50.4   -12.312  -13.578  -5.209
C10   -149.4  -302.3  -181.2  3.263    3.704    1.925
C11   -42.5   -263.8  -266.5  -1.247   -3.143   -0.200
C12   48.2    -163.9  -233.1  1.436    7.226    3.693
C13   248.1   130.6   55.1    0.336    9.425    6.840
O14   266.5   214.7   159.2   0.201    -7.633   -8.887
O15   340.2   97.4    -36.2   1.512    2.260    3.934
H16   -188.1  -23.4   384.7   -3.415   -6.447   5.216
H17   -117.6  328.2   150.3   2.636    -1.749   0.417
H18   45.2    289.0   215.0   0.021    -0.624   -0.057
H19   40.6    279.5   -48.4   -1.606   -0.186   1.725
H20   -82.5   151.1   -17.8   -3.592   -1.163   -2.349
H21   90.7    28.1    113.0   -1.826   -1.786   3.413
H22   -83.9   -68.4   63.0    -1.572   3.699    7.032
H23   -250.5  -253.8  13.8    3.006    0.890    -1.652
H24   -215.0  -385.1  -211.0  0.326    0.972    0.924
H25   -18.4   -324.7  -358.7  -1.005   1.420    1.634
H26   124.0   -114.5  -302.7  -1.568   -2.228   1.214
H27   309.1   52.6    -113.3  -1.776   -0.932   -0.559